## Molecules in contact (computed, isolated molecules, best geometry found, against the relaxed molecules far apart, from a machine-learned potential, ±0.1 kcal/mol)

pair	binding energy (kcal/mol)	closest contact
O=[N+]([O-])CP with c1ccccc1	5.1	O···H 2.82 Å
N=C[C@@H]1CO1 with C#C	3.8	N···H 2.23 Å
O=C(Br)CBr with CN(C)C	8.0	H···H 2.59 Å
C=C=CBr with CC	2.1	H···H 2.78 Å
CC/C=C/CS with CC=O	4.3	H···O 2.51 Å
O=C=C/C=C/S with C#C	2.9	H···H 2.69 Å